# Geometry, calculated (gas phase, Å, at the energy minimum)

14
C3H7BO2Si
H 0.855 0.213 -1.381
H -0.871 1.283 2.432
C 1.936 2.140 0.043
H -1.720 0.568 -0.303
C 1.125 1.472 0.651
B -0.486 -1.137 -0.913
Si -0.131 0.426 1.490
H -0.352 -2.835 -1.819
H -2.023 -0.882 0.648
O -0.891 -2.416 -1.143
C -1.237 -0.288 0.179
O 0.557 -0.658 -1.654
H 0.585 -0.619 2.242
H 2.654 2.733 -0.471
SMILES: C#C[SiH2]CB(O)O

25
C9H12N2O2
H -0.712 3.266 -0.411
C 0.762 1.935 -1.225
H -2.868 0.624 1.026
C 1.786 -3.869 -0.879
H 2.136 2.521 -2.340
C -1.765 1.710 2.524
C -1.000 1.209 0.194
H -2.633 1.895 3.154
H -1.101 2.571 2.595
H -2.727 2.345 0.702
N 1.229 -1.517 -0.945
H 2.316 -3.657 -1.805
O -0.069 -2.928 0.293
H -0.963 -0.929 0.560
C 0.875 -2.745 -0.449
H 1.190 -4.769 -0.993
N 1.256 0.717 -1.360
C 0.626 -0.277 -0.717
C -0.362 2.246 -0.465
H -1.234 0.844 2.917
C -2.188 1.474 1.075
C -0.498 -0.090 0.072
H 2.027 -1.463 -1.555
H 2.517 -4.044 -0.090
O 1.397 2.931 -1.877
SMILES: CCc1cc(O)nc(NC(C)=O)c1

49
C14H32OSi2
H -0.536 -5.371 -1.256
H 4.436 1.906 0.780
Si -0.452 -3.193 -0.068
H -2.572 -2.451 1.013
H 4.170 3.407 -1.192
C -3.705 2.342 -0.038
O -3.664 2.606 -1.433
C 0.317 -3.856 1.502
H -1.063 -1.022 2.575
H 0.077 -1.324 -1.549
H -2.788 -2.649 -0.726
H 2.430 0.784 1.732
C -1.885 0.569 -0.110
C 2.088 2.941 -1.544
H -2.732 -4.064 0.324
C -2.306 -3.073 0.157
H -2.616 -0.216 0.106
C 1.102 1.799 -1.309
Si -0.194 -0.004 0.472
H 0.679 -0.781 2.673
H 3.861 1.733 -1.622
H -1.629 2.675 0.343
H -4.057 3.223 0.507
C -2.365 1.881 0.511
H 0.699 2.245 0.746
H 0.107 2.087 -1.659
H 0.974 -4.528 -1.600
C -0.099 -4.392 -1.460
C 2.459 1.038 0.670
H -0.411 0.589 2.870
H -1.873 0.671 -1.199
H -0.053 -4.861 1.713
H 1.385 -1.652 -0.433
H -0.514 -4.031 -2.403
H 3.125 3.048 1.028
H -3.088 3.360 -1.573
H 2.124 3.196 -2.605
C -0.252 -0.339 2.317
H 1.403 -3.917 1.411
H 1.407 0.939 -1.916
C 3.479 2.577 -1.038
H -2.458 1.777 1.596
H 2.826 0.149 0.144
H 1.735 3.831 -1.014
C 3.439 2.184 0.434
H 0.089 -3.230 2.365
C 0.297 -1.531 -0.495
C 1.050 1.379 0.165
H -4.447 1.553 0.086
SMILES: C[Si](C)(C)C[Si@](C)(CCCO)C1CCCCC1

24
C10H11NO2
H 2.307 -1.882 -1.090
H 1.363 -1.956 -2.580
H 1.250 -2.698 1.122
C -0.669 0.905 0.012
C 1.542 -2.447 -1.625
C -1.135 4.378 1.051
C -0.311 -1.170 -0.573
C -1.673 3.238 0.378
C 0.088 4.007 1.504
N -1.498 -0.873 -1.038
H -2.624 3.143 -0.114
H -0.489 -3.091 -1.363
C 0.511 -3.240 0.531
H 1.936 -3.445 -1.817
C 0.273 -0.067 0.112
H -0.404 -3.313 1.116
O -1.737 0.455 -0.668
H 0.892 -4.246 0.358
C 0.261 -2.534 -0.799
C -0.728 2.265 0.480
H 1.229 -0.001 0.599
H 0.855 4.514 2.058
O 0.356 2.718 1.166
H -1.595 5.341 1.178
SMILES: CC(C)c1cc(-c2ccco2)on1

38
C12H20N2O4
H -2.776 -0.232 0.310
H -0.641 1.446 1.677
C -1.101 -1.203 -1.889
H 0.769 1.881 0.759
C -2.237 -0.578 1.191
H -2.254 0.199 1.957
O -1.485 -0.921 -3.223
H 1.679 -1.923 -1.238
H -2.026 -0.126 -3.195
H 2.467 -1.467 2.231
C 0.670 0.457 -2.231
H -2.816 2.106 0.657
C -0.192 1.382 0.691
C -0.451 0.033 -1.280
C 1.556 -2.044 -0.164
H 2.455 -2.537 0.206
C -0.021 -0.078 0.233
H 1.303 -0.361 -2.614
O -1.453 1.033 -1.272
H -2.727 -1.462 1.589
H 3.488 -0.361 0.327
C 1.383 -0.696 0.544
H -0.485 2.812 -0.925
C 2.567 0.209 0.195
C 1.484 -1.029 2.053
H 2.553 0.565 -0.831
N -2.190 2.752 0.197
O 0.852 1.595 -2.580
N 1.254 1.011 3.677
H 2.626 1.077 0.849
H 0.732 -1.767 2.322
C -1.063 2.087 -0.357
H 0.706 -2.698 0.023
H -2.707 3.249 -0.514
O -0.914 -0.983 0.888
C 1.350 0.111 2.957
H -0.402 -2.032 -1.939
H -1.952 -1.507 -1.282
SMILES: CO[C@]1(C(C)(C)CC#N)C[C@H](N)O[C@]1(C=O)CO

32
C10H9F3N4O4S2
N 3.078 -3.677 -1.821
C 1.411 -1.999 -1.386
C -1.297 0.183 2.446
C 0.972 2.000 -1.611
F 2.127 1.323 -1.509
C -0.094 0.781 0.457
C -2.180 1.532 -0.742
H -1.684 0.444 3.427
F 1.272 3.212 -2.075
F 0.227 1.383 -2.527
C 2.105 -3.551 -2.689
C -0.129 1.028 1.979
H -1.608 -0.526 -0.448
O 0.583 -1.007 -0.965
O -0.257 -1.501 3.724
N -2.234 0.301 1.402
C 0.896 -0.342 0.171
C -1.567 0.413 0.100
C 0.290 2.109 -0.254
O -0.891 -2.041 1.717
O 1.850 -0.606 0.847
S 2.837 -2.571 -0.620
H 0.810 0.772 2.461
H -2.106 1.312 -1.804
H 2.069 -4.183 -3.562
H -3.221 1.693 -0.473
N 1.130 -2.616 -2.494
S -1.253 3.040 -0.364
H -0.378 2.069 2.172
H -2.974 -0.384 1.419
H 0.988 2.668 0.369
N -0.774 -1.259 2.651
SMILES: O=C(Oc1ncns1)[C@]12C[C@H]([N+](=O)[O-])N[C@H]1CS[C@@H]2C(F)(F)F